**Isomers (computed, gas phase, 298.15 K)**

**C8H11NO3S (±0.01 eV)**

isomer: ΔH relative to the lowest isomer listed (eV)
CS(=O)(=O)[C@H]1CCC(=O)[C@H](C#N)C1: 0.000
CS(=O)(=O)[C@H]1CCC(=O)[C@@H](C#N)C1: 0.073

**C18H24O3 (±0.013 eV)**

O=C(CCC(=O)[C@H]1CC[C@@H]2CCCC[C@H]2C1)c1ccoc1: 0.000
O=C(CCC(=O)[C@H]1CC[C@@H]2CCCC[C@@H]2C1)c1ccoc1: 0.120
O=C(CCC(=O)[C@H]1CC[C@H]2CCCC[C@@H]2C1)c1ccoc1: 0.277
O=C(CCC(=O)[C@H]1CC[C@H]2CCCC[C@H]2C1)c1ccoc1: 0.416

**C11H13N3O (±0.03 eV)**

CC(=O)Nc1cc2cccc(CN)c2[nH]1: 0.000
CN(C)c1cc2cccc(C(N)=O)c2[nH]1: 0.134
CC(=O)Nc1ccc2c(CN)c[nH]c2c1: 0.209
CC(=O)Nc1c[nH]c2cc(CN)ccc12: 0.271
CN(C)c1cccc2cc(C(N)=O)[nH]c12: 0.299
CN(C)c1ccc2c(C(N)=O)c[nH]c2c1: 0.434

**C8H16N2O2S (±0.01 eV)**

COC(=O)N1CC[C@H](N)C[C@H]1SC: 0.000
COC(=O)N1CC[C@H](N)C[C@@H]1SC: 0.084

**C7H11ClO (±0.008 eV)**

O[C@H]1C=CCC[C@@H]1CCl: 0.000
O[C@H]1C=CCC[C@H]1CCl: 0.006

**C8H9NS (±0.009 eV)**

C/C(S)=C/c1ccncc1: 0.000
C/C(S)=C\c1ccncc1: 0.047

**C14H12O3S (±0.012 eV)**

O=C(/C=C/Oc1ccccc1)OCc1cccs1: 0.000
O=C(/C=C\Oc1ccccc1)OCc1cccs1: 0.142

**C3H6FN (±0.007 eV)**

N[C@H]1C[C@@H]1F: 0.000
N[C@H]1C[C@H]1F: 0.101